Calculated geometry and vibrations of C=C[C@H]1C[C@@H](C#N)C[C@@H](C(=O)Nc2ccccc2OC)S1, C16H18N2O2S (gas phase, Å, at the energy minimum)

39
C=C[C@H]1C[C@@H](C#N)C[C@@H](C(=O)Nc2ccccc2OC)S1 C16H18N2O2S
H -0.193 3.387 -2.550
N -0.955 6.191 -0.570
O 0.650 -3.066 0.623
N -0.564 -0.816 1.001
C -0.450 5.152 -0.516
C -2.173 -4.318 2.637
C -2.331 -1.930 2.329
H -2.563 -5.240 3.043
C 1.887 1.800 -3.288
H 1.056 3.920 0.182
C 0.666 3.454 -1.880
C 3.159 1.573 -3.609
C -0.994 -4.344 1.890
C -0.780 2.805 0.130
H 3.450 1.349 -4.624
H 2.293 2.187 -1.238
H 2.194 -3.989 -0.264
C 1.428 2.133 -1.904
C -0.491 -3.165 1.366
H -0.483 -5.280 1.725
H 0.278 -1.006 0.479
C -1.029 0.462 0.995
H 0.708 -4.962 -0.212
S 0.373 0.758 -1.343
H 1.322 4.240 -2.258
H -3.745 -3.099 3.431
H 1.114 1.757 -4.048
O -2.051 0.835 1.535
C -2.832 -3.121 2.854
C -0.113 1.449 0.267
C 1.341 -4.269 0.343
H -1.109 3.138 1.113
C -1.160 -1.946 1.581
H 0.799 1.548 0.866
H -1.669 2.714 -0.495
H 1.685 -4.745 1.262
C 0.184 3.831 -0.474
H 3.940 1.608 -2.861
H -2.839 -0.994 2.487

Vibrational wavenumbers, cm⁻¹: 14, 32, 44, 55, 69, 83, 88, 103, 114, 126, 164, 192, 201, 246, 258, 279, 284, 299, 315, 331, 342, 366, 391, 424, 462, 484, 503, 534, 551, 559, 574, 589, 622, 645, 672, 739, 744, 755, 760, 782, 812, 861, 867, 900, 904, 948, 951, 952, 971, 992, 1001, 1015, 1062, 1064, 1071, 1082, 1105, 1117, 1142, 1148, 1162, 1180, 1185, 1202, 1210, 1237, 1244, 1250, 1269, 1284, 1293, 1313, 1323, 1325, 1338, 1352, 1374, 1380, 1407, 1462, 1473, 1478, 1489, 1498, 1505, 1515, 1528, 1580, 1650, 1655, 1691, 1749, 2292, 3012, 3027, 3029, 3035, 3043, 3067, 3095, 3100, 3120, 3146, 3156, 3162, 3192, 3207, 3223, 3243, 3256, 3573
Zero-point energy: 197.8 kcal/mol
Entropy at 298.15 K (vibrations below 60 cm^-1 counted as 60): 621.0 J/(mol K)
Rotational constants (GHz): 0.487, 0.148, 0.116